Computed reaction thermochemistry (gas phase, 298.15 K, machine-learned potential, ±0.8 kcal/mol)

reaction: type; ΔH (kcal/mol); Gibbs energy of reaction (kcal/mol)
- COC(=O)N1C=CCC1=O + O ⇌ COC(=O)N1CC(O)CC1=O: reverse of the loss of water; -8.3; 3.0
- COC(=O)N1CC(=O)CC1=O + [H][H] ⇌ COC(=O)N1CC(O)CC1=O: reverse of the loss of hydrogen from the alcohol; -16.2; -7.1
- CO + O=C(O)N1CC(O)CC1=O ⇌ COC(=O)N1CC(O)CC1=O + O: reverse of the hydrolysis of the C(=O)-O bond; 1.7; 2.1
- COC(=O)N1CC(O)(Cl)CC1=O + Cl ⇌ COC(=O)N1CC(O)CC1=O + ClCl: reverse of the chlorination of a saturated carbon; 32.4; 31.6
- CC + COC(=O)N1CC(OC=O)CC1=O ⇌ COC(=O)N1CC(OC(C)=O)CC1=O + C: reverse of the exchange of groups with methane; -10.5; -10.2
- CC(=O)O + COC(=O)N1CC(O)CC1=O ⇌ COC(=O)N1CC(OC(C)=O)CC1=O + O: reverse of the hydrolysis of the C(=O)-O bond; -3.8; -2.2
- COC(=O)N1CC(OC(=O)CCl)CC1=O + Cl ⇌ COC(=O)N1CC(OC(C)=O)CC1=O + ClCl: reverse of the chlorination of a saturated carbon; 22.5; 21.5
- COC(=O)N1C(=O)CC(OC(C)=O)C1Cl + Cl ⇌ COC(=O)N1CC(OC(C)=O)CC1=O + ClCl: reverse of the chlorination of a saturated carbon; 29.9; 29.2
- CO + CS(=O)(=O)C1CC(=O)N(C(=O)O)C1 ⇌ COC(=O)N1CC(S(C)(=O)=O)CC1=O + O: reverse of the hydrolysis of the C(=O)-O bond; 0.5; 1.4
- CS(=O)(=O)C1CC(=O)N(C(=O)OCCl)C1 + Cl ⇌ COC(=O)N1CC(S(C)(=O)=O)CC1=O + ClCl: reverse of the chlorination of a saturated carbon; 27.8; 26.7
- COC(=O)N1C(=O)CC(S(C)(=O)=O)C1Cl + Cl ⇌ COC(=O)N1CC(S(C)(=O)=O)CC1=O + ClCl: reverse of the chlorination of a saturated carbon; 28.9; 28.4